Conformers, calculated (isolated molecules, atoms numbered as in the SMILES, hydrogens last, ±0.1 kcal/mol):

**O=C(O)c1ccnc([C@@H](O)c2nnon2)n1**

conformer	shape	energy above the lowest (kcal/mol)
1	O1-C2-O3-H17 -180°; O1-C2-C4-C5 0°; N7-C8-C9-O10 -5°; C8-C9-O10-H21 10°; C8-C9-C11-N12 -54°; hydrogen bond O3-H···N16 2.04 Å; hydrogen bond O10-H···N7 2.01 Å	0.00
2	O1-C2-O3-H17 180°; O1-C2-C4-C5 1°; N7-C8-C9-O10 -8°; C8-C9-O10-H21 14°; C8-C9-C11-N12 102°; hydrogen bond O3-H···N16 2.03 Å; hydrogen bond O10-H···N7 2.03 Å	1.37
3	O1-C2-O3-H17 -180°; O1-C2-C4-C5 1°; N7-C8-C9-O10 -11°; C8-C9-O10-H21 18°; C8-C9-C11-N12 92°; hydrogen bond O3-H···N16 2.03 Å; hydrogen bond O10-H···N7 2.04 Å	1.39
4	O1-C2-O3-H17 0°; O1-C2-C4-C5 -1°; N7-C8-C9-O10 176°; C8-C9-O10-H21 9°; C8-C9-C11-N12 -52°; hydrogen bond O10-H···N16 2.00 Å	1.85
5	O1-C2-O3-H17 0°; O1-C2-C4-C5 0°; N7-C8-C9-O10 -4°; C8-C9-O10-H21 8°; C8-C9-C11-N12 -50°; hydrogen bond O10-H···N7 2.00 Å	2.12

**CS(=O)(=O)C[C@@H](N)O**

conformer	shape	energy above the lowest (kcal/mol)
1	C1-S2-C5-C6 -77°; S2-C5-C6-N7 170°; C5-C6-N7-H15 66°; C5-C6-O8-H17 54°; hydrogen bond O8-H···O4 1.98 Å	0.00
2	C1-S2-C5-C6 169°; S2-C5-C6-N7 167°; C5-C6-N7-H15 70°; C5-C6-O8-H17 54°; hydrogen bond O8-H···O3 2.01 Å	0.31
3	C1-S2-C5-C6 -76°; S2-C5-C6-N7 -59°; C5-C6-N7-H15 -84°; C5-C6-O8-H17 -162°; hydrogen bond N7-H···O3 2.09 Å	0.56
4	C1-S2-C5-C6 -169°; S2-C5-C6-N7 -65°; C5-C6-N7-H15 177°; C5-C6-O8-H17 -51°; hydrogen bond O8-H···O3 2.02 Å	0.84
5	C1-S2-C5-C6 178°; S2-C5-C6-N7 73°; C5-C6-N7-H15 -166°; C5-C6-O8-H17 -85°; hydrogen bond N7-H···O4 2.18 Å	1.36

17
CS(=O)(=O)C[C@@H](N)O conformer 1, 0.00 kcal/mol
C -1.964 0.416 1.094
S -1.387 -0.676 -0.168
O -1.964 -1.964 0.063
O -1.589 -0.018 -1.434
C 0.361 -0.788 0.120
C 1.146 0.434 -0.356
N 2.487 0.326 0.138
O 1.139 0.520 -1.765
H -3.031 0.529 0.912
H -1.465 1.377 1.005
H -1.791 -0.038 2.065
H 0.504 -0.963 1.185
H 0.674 -1.673 -0.436
H 0.712 1.343 0.075
H 2.939 -0.469 -0.299
H 3.010 1.145 -0.143
H 0.218 0.500 -2.056

17
CS(=O)(=O)C[C@@H](N)O conformer 2, 0.31 kcal/mol
C -1.838 0.740 1.720
S -1.304 -0.188 0.320
O -1.133 -1.557 0.738
O -2.177 0.104 -0.777
C 0.303 0.471 -0.051
C 1.014 -0.414 -1.080
N 2.154 0.296 -1.578
O 1.415 -1.638 -0.493
H -1.157 0.568 2.548
H -2.830 0.363 1.959
H -1.889 1.792 1.452
H 0.155 1.472 -0.450
H 0.884 0.501 0.871
H 0.339 -0.597 -1.920
H 2.852 0.361 -0.847
H 2.571 -0.231 -2.333
H 0.640 -2.041 -0.080

17
CS(=O)(=O)C[C@@H](N)O conformer 3, 0.56 kcal/mol
C -0.943 -0.722 -1.831
S -1.224 -0.762 -0.092
O -0.470 -1.857 0.459
O -2.640 -0.702 0.128
C -0.552 0.763 0.539
C 0.970 0.858 0.654
N 1.629 -0.109 1.488
O 1.480 0.770 -0.664
H -1.361 -1.654 -2.206
H 0.123 -0.656 -2.015
H -1.474 0.127 -2.253
H -1.012 0.851 1.523
H -0.942 1.559 -0.094
H 1.187 1.847 1.070
H 1.621 0.170 2.457
H 1.202 -1.023 1.397
H 2.407 0.540 -0.560

17
CS(=O)(=O)C[C@@H](N)O conformer 4, 0.84 kcal/mol
C 0.333 1.615 -1.936
S -0.508 0.684 -0.697
O -1.269 -0.346 -1.357
O -1.191 1.602 0.168
C 0.808 -0.104 0.205
C 0.300 -1.185 1.168
N -0.513 -0.595 2.196
O -0.269 -2.273 0.468
H -0.450 2.111 -2.505
H 0.974 2.350 -1.457
H 0.897 0.941 -2.574
H 1.463 -0.562 -0.534
H 1.331 0.680 0.751
H 1.179 -1.610 1.650
H -0.884 -1.322 2.791
H -1.283 -0.056 1.823
H -0.916 -1.928 -0.160

**NS(=O)(=O)[C@@H]1CCCC[C@@H]1S**

conformer	shape	energy above the lowest (kcal/mol)
1	H12-N1-S2-O3 168°; N1-S2-C5-C6 44°; C9-C10-S11-H24 147°; S2 on C5 equatorial; S11 on C10 axial	0.00
2	H12-N1-S2-O3 105°; N1-S2-C5-C6 49°; C9-C10-S11-H24 -62°; S2 on C5 equatorial; S11 on C10 axial	0.65
3	H12-N1-S2-O3 0°; N1-S2-C5-C6 -67°; C9-C10-S11-H24 -177°; S2 on C5 equatorial; S11 on C10 axial	0.93
4	H12-N1-S2-O3 -95°; N1-S2-C5-C6 -145°; C9-C10-S11-H24 -46°; S2 on C5 axial; S11 on C10 equatorial	2.04
5	H12-N1-S2-O3 11°; N1-S2-C5-C6 168°; C9-C10-S11-H24 51°; S2 on C5 equatorial; S11 on C10 axial	2.08

**NS(=O)(=O)[C@@H]1CCCC[C@H]1S**

conformer	shape	energy above the lowest (kcal/mol)
1	H12-N1-S2-O3 157°; N1-S2-C5-C6 -155°; C9-C10-S11-H24 59°; S2 on C5 equatorial; S11 on C10 equatorial	0.00
2	H12-N1-S2-O3 132°; N1-S2-C5-C6 66°; C9-C10-S11-H24 173°; S2 on C5 equatorial; S11 on C10 equatorial	0.95
3	H12-N1-S2-O3 -177°; N1-S2-C5-C6 -166°; C9-C10-S11-H24 -63°; S2 on C5 equatorial; S11 on C10 equatorial	0.98
4	H12-N1-S2-O3 7°; N1-S2-C5-C6 -64°; C9-C10-S11-H24 58°; S2 on C5 axial; S11 on C10 axial	1.30
5	H12-N1-S2-O3 107°; N1-S2-C5-C6 89°; C9-C10-S11-H24 90°; S2 on C5 equatorial; S11 on C10 equatorial	1.41

**CC(=O)Nc1nnc(CS[C@@]2(S)NC[C@](N)(S)CS2)n1P(C)C**

conformer	shape	energy above the lowest (kcal/mol)
1	C1-C2-N4-C5 165°; C2-N4-C5-N6 -81°; N7-C8-C9-S10 111°; C8-C9-S10-C11 -75°; C9-S10-C11-S12 -70°; S10 on C11 axial; S12 on C11 equatorial; N16 on C15 equatorial; S17 on C15 axial; hydrogen bond N16-H···O3 2.29 Å	0.00
2	C1-C2-N4-C5 -166°; C2-N4-C5-N6 119°; N7-C8-C9-S10 83°; C8-C9-S10-C11 -88°; C9-S10-C11-S12 -54°; hydrogen bond N13-H···N7 2.06 Å	6.25
3	C1-C2-N4-C5 -162°; C2-N4-C5-N6 114°; N7-C8-C9-S10 -105°; C8-C9-S10-C11 56°; C9-S10-C11-S12 47°; S10 on C11 axial; S12 on C11 equatorial; N16 on C15 equatorial; S17 on C15 axial	6.47
4	C1-C2-N4-C5 13°; C2-N4-C5-N6 42°; N7-C8-C9-S10 115°; C8-C9-S10-C11 -67°; C9-S10-C11-S12 75°; S10 on C11 equatorial; S12 on C11 axial; N16 on C15 axial; S17 on C15 equatorial	7.44
5	C1-C2-N4-C5 -2°; C2-N4-C5-N6 -2°; N7-C8-C9-S10 33°; C8-C9-S10-C11 85°; C9-S10-C11-S12 -67°; S10 on C11 axial; S12 on C11 equatorial; N16 on C15 equatorial; S17 on C15 axial	7.50